## Calculated isomers of C5H9N3O (gas phase, 298.15 K, ±0.4 kcal/mol)

isomer	ΔH relative to the lowest isomer listed (kcal/mol)
Cc1nc(CN)c(N)o1	0.0
CCN(N)c1cnco1	34.4
C[C@H](CN)c1nnco1	14.6